**Geometry, calculated (gas phase, Å, at the energy minimum)**

49
C16H26F3N3O
H -3.5890 0.4146 4.0366
H 0.9838 1.0728 -0.4564
N 3.2115 -2.1408 0.8868
H 1.6585 0.0721 -3.0491
H 3.4500 -0.1969 0.2179
H -0.4105 -2.7256 -4.7849
C -0.3548 -0.2006 -3.7998
O -2.7640 2.8032 4.0718
C -2.0878 1.6580 3.5474
C 1.2196 1.0509 0.6172
H 2.5068 -2.8630 0.9472
H 3.9755 -2.5096 0.3373
C -0.8299 -1.4806 -3.0939
C -0.5172 -1.4200 -1.6657
C 1.4081 -1.9100 -3.9188
H 1.1100 3.4454 1.0644
H -0.6266 -0.5436 2.7528
H -2.4508 0.5546 5.1895
H 0.0281 -3.4988 -3.2605
H 2.0279 -2.1988 -3.0709
N -2.5897 0.4790 4.1902
H -1.0239 1.7379 3.7788
C 1.1666 -0.3803 -3.9099
F -0.6231 3.4101 0.0815
C -0.1904 -1.3555 -0.5046
H 1.7501 -0.3990 2.1015
H -1.4141 0.9246 0.2004
C 0.1942 -1.1839 0.8980
C 0.1072 3.0461 1.1885
C -0.9052 -0.5112 1.7008
F -0.4807 3.7104 2.2247
C 1.4913 -0.3855 1.0404
H -1.8985 -1.6502 -3.2248
H -2.4745 2.5653 1.6416
H -3.1803 0.9794 1.8285
H -0.6431 0.7059 -3.2705
H 1.5624 0.1068 -4.7988
H 2.3340 -1.1132 -0.7906
H 2.1270 1.6341 0.7732
N 0.1451 1.6628 1.4075
C -2.2843 1.5695 2.0337
H 1.9205 -2.2411 -4.8198
C 2.6608 -0.9514 0.2445
C 0.0174 -2.5522 -3.7965
H -2.3390 3.5840 3.7066
H -1.8305 -1.0741 1.5847
F 0.3925 -2.4584 1.4523
C -1.1328 0.9300 1.2611
H -0.8084 -0.1730 -4.7917

Structure: NC[C@H]1CN(C(F)F)[C@H](C[C@H](N)O)C[C@@]1(F)C#CC1CCCC1

16
C3H7NO4S
C -0.3655 0.4314 -1.1194
H 1.9559 -1.8934 0.1782
O -2.3709 1.6629 -0.9493
H 1.3179 -2.2560 1.7834
H 0.2079 -2.1526 0.4070
O 0.9221 2.0381 0.4439
C 1.1168 -1.7398 0.8494
H -3.1436 1.8060 -0.3866
O -1.9259 0.1950 0.6852
H 0.2397 -0.0650 1.7496
O 2.1960 0.3740 -0.9117
H -0.2612 1.0638 -1.9963
C -1.6224 0.7309 -0.3504
H -0.3501 -0.6166 -1.4129
N 1.0034 -0.3117 1.1330
S 1.0801 0.7329 -0.1031

Structure: CNS(=O)(=O)CC(=O)O

43
C13H23F3N2OS
F -2.8921 -4.0251 2.2591
H -1.1501 -1.3812 -2.9325
H -1.6919 -1.9310 1.8504
C -0.5039 0.3981 -0.3031
C 3.0358 2.2024 -0.2762
N 0.2597 -0.9753 -4.2426
C 0.5577 -1.0801 -1.8513
H 3.7140 2.6321 0.4619
C 1.8078 1.6084 0.4257
F -3.6283 -2.3489 3.3742
H 1.4551 0.0823 1.9509
H 0.4794 -1.4434 0.2470
F -4.9894 -3.5328 2.1929
C -2.5333 -0.0936 1.1038
H 1.8300 0.5273 -2.5722
H -1.4272 1.7320 1.1165
H 1.0867 -2.0304 -2.0138
C 2.2792 0.5135 1.3844
H 0.5831 1.9897 -1.2545
H 2.7913 -0.2963 0.8645
H -1.2052 0.6758 -1.0939
H -0.5854 0.3906 1.8677
H 2.4405 -0.3185 -1.1682
C -1.2115 0.6691 1.0171
C 1.1783 2.7445 1.2380
H 3.5917 1.4557 -0.8414
C 1.5340 0.0757 -1.6264
N -0.3366 -0.7814 -2.9657
C -2.3410 -1.5917 1.0413
S -1.6549 -2.1627 -0.5378
C -0.2032 -1.0824 -0.5285
H -3.1997 0.1990 0.2911
H 0.9445 -1.7272 -4.2097
O -3.6216 -2.2345 1.1514
H 0.4121 2.3947 1.9237
H 2.7393 2.9968 -0.9637
H 1.9471 3.2382 1.8343
H -3.0323 0.1343 2.0479
C -3.7740 -3.0224 2.2235
H 0.7523 -0.1292 -4.4911
H 0.7346 3.4940 0.5803
H 2.9852 0.9350 2.1018
C 0.8421 1.0989 -0.6772

Structure: CC(C)(C)[C@H]1C[C@H](NN)[C@@H]2S[C@H](OC(F)(F)F)CC[C@H]21